Conformers of CP(C)[C@H]1CC[C@H](/N=C\c2ccc3nc[nH]c3c2)O1, computed (isolated molecules, atoms numbered as in the SMILES, hydrogens last, from a machine-learned potential, ±0.4 kJ/mol):

| conformer | shape | relative energy (kJ/mol) |
| --- | --- | --- |
| 1 | C1-P2-C4-C5 -66°; C6-C7-N8-C9 158°; N8-C9-C10-C11 -147° | 0.00 |
| 2 | C1-P2-C4-C5 -70°; C6-C7-N8-C9 155°; N8-C9-C10-C11 -145° | 3.32 |
| 3 | C1-P2-C4-C5 -42°; C6-C7-N8-C9 158°; N8-C9-C10-C11 -146° | 6.11 |
| 4 | C1-P2-C4-C5 180°; C6-C7-N8-C9 108°; N8-C9-C10-C11 -38° | 9.23 |